A distorted molecule: calculated positions (Å) and forces (eV/Å, ±0.009); atoms in the order of the SMILES, hydrogens last

# C[C@@H](O)C1CCC1

Energy above the relaxed shape: 3.431 eV

atom  x (Å)   y (Å)   z (Å)   Fx (eV/Å)  Fy (eV/Å)  Fz (eV/Å)
C1    1.155   -1.779  1.077   0.225      3.532      5.666
C2    1.051   -0.290  0.623   2.312      -8.907     -9.816
O3    2.426   -0.232  -0.441  -2.143     -3.214     3.484
C4    -0.079  -0.088  -0.368  1.044      -2.794     -1.577
C5    -0.249  1.336   -0.967  -0.692     -1.677     4.489
C6    -1.723  1.094   -0.690  -3.751     2.746      1.160
C7    -1.395  -0.021  0.346   -0.848     2.926      -0.036
H8    2.016   -2.014  1.841   -1.339     0.979      -1.443
H9    1.255   -2.487  0.376   -0.095     -2.010     -3.019
H10   0.245   -1.899  1.715   0.422      -0.495     -0.641
H11   1.190   0.405   1.227   1.105      5.932      5.633
H12   2.367   0.624   -0.723  -0.052     3.531      -1.318
H13   -0.173  -0.928  -1.303  0.766      2.089      2.784
H14   -0.100  1.358   -1.936  1.611      0.745      -4.579
H15   0.354   1.995   -0.308  -0.902     0.311      -0.734
H16   -2.406  1.978   -0.364  1.494      -0.976     0.301
H17   -2.433  0.847   -1.518  1.486      -0.783     -0.008
H18   -1.264  0.485   1.335   -0.197     -0.580     -0.553
H19   -2.107  -0.789  0.394   -0.444     -1.356     0.208